Effects of one substituent, calculated (gas phase, 298.15 K, ±0.02 eV)

**Bond dissociation enthalpy**

substituent: molecule, product, bond dissociation enthalpy (eV)
tert-butyl: CC(C)(C)CCCCC(C)(C)C, [CH2]CC(C)(C)C + [CH2]CC(C)(C)C, 3.801
ethyl: CCCCCCC(C)(C)C, [CH2]CCC + [CH2]CC(C)(C)C, 3.821
carbamoyl: CC(C)(C)CCCCC(N)=O, [CH2]CC(C)(C)C + [CH2]CC(N)=O, 3.849
methoxycarbonyl: COC(=O)CCCCC(C)(C)C, [CH2]CC(=O)OC + [CH2]CC(C)(C)C, 3.850
methoxy: COCCCCC(C)(C)C, [CH2]COC + [CH2]CC(C)(C)C, 3.868
fluoro: CC(C)(C)CCCCF, [CH2]CC(C)(C)C + [CH2]CF, 3.880
acetoxy: CC(=O)OCCCCC(C)(C)C, [CH2]COC(C)=O + [CH2]CC(C)(C)C, 3.887
acetamido: CC(=O)NCCCCC(C)(C)C, [CH2]CNC(C)=O + [CH2]CC(C)(C)C, 3.899

dimethylamino: CN(C)c1cnc(C#N)cn1, CN(C)c1cnc(C#N)[c]n1 + [H], 4.677
isopropyl: CC(C)c1cnc(C#N)cn1, CC(C)c1cnc(C#N)[c]n1 + [H], 4.689
aminomethyl: N#Cc1cnc(CN)cn1, N#Cc1[c]nc(CN)cn1 + [H], 4.700
methoxy: COc1cnc(C#N)cn1, COc1cnc(C#N)[c]n1 + [H], 4.740
formyl: N#Cc1cnc(C=O)cn1, N#Cc1[c]nc(C=O)cn1 + [H], 4.750
bromo: N#Cc1cnc(Br)cn1, N#Cc1[c]nc(Br)cn1 + [H], 4.758
cyano: N#Cc1cnc(C#N)cn1, N#Cc1[c]nc(C#N)cn1 + [H], 4.760
nitro: N#Cc1cnc([N+](=O)[O-])cn1, N#Cc1[c]nc([N+](=O)[O-])cn1 + [H], 4.792

**Deprotonation enthalpy**

substituent: molecule, product, deprotonation enthalpy (eV)
nitro: CC(=O)NC(N)C(=O)OC[N+](=O)[O-], CC(=O)NC(N)C(=O)O[CH-][N+](=O)[O-], 14.645
acetyl: CC(=O)COC(=O)C(N)NC(C)=O, CC(=O)[CH-]OC(=O)C(N)NC(C)=O, 15.178
formyl: CC(=O)NC(N)C(=O)OCC=O, CC(=O)NC(N)C(=O)O[CH-]C=O, 15.243
methylsulfonyl: CC(=O)NC(N)C(=O)OCS(C)(=O)=O, CC(=O)NC(N)C(=O)O[CH-]S(C)(=O)=O, 15.328
carboxy: CC(=O)NC(N)C(=O)OCC(=O)O, CC(=O)NC(N)C(=O)O[CH-]C(=O)O, 15.382
cyano: CC(=O)NC(N)C(=O)OCC#N, CC(=O)NC(N)C(=O)O[CH-]C#N, 15.434
carbamoyl: CC(=O)NC(N)C(=O)OCC(N)=O, CC(=O)NC(N)C(=O)O[CH-]C(N)=O, 15.461
methoxycarbonyl: COC(=O)COC(=O)C(N)NC(C)=O, COC(=O)[CH-]OC(=O)C(N)NC(C)=O, 15.555